# Conformers (calculated, gas phase, atoms numbered as in the SMILES, hydrogens last, machine-learned potential, ±0.004 eV)

## C/C(=N\O)C1CCC1

conformer: shape, energy above the lowest (eV)
1: C2-N3-O4-H12 -180°; C1-C2-C5-C6 53°, 0.000
2: C2-N3-O4-H12 180°; C1-C2-C5-C6 68°, 0.001
3: C2-N3-O4-H12 179°; C1-C2-C5-C6 170°, 0.025

## C/C(=N\O)P(C)C

1: C2-N3-O4-H11 179°; C1-C2-P5-C6 69°, 0.000
2: C2-N3-O4-H11 -180°; C1-C2-P5-C6 129°, 0.107

## C/C(=N/O)S(C)(=O)=O

1: C2-N3-O4-H12 -178°; C1-C2-S5-C6 126°, 0.000
2: C2-N3-O4-H12 -16°; C1-C2-S5-C6 97°; hydrogen bond O4-H···O8 1.79 Å, 0.044
3: C2-N3-O4-H12 -179°; C1-C2-S5-C6 0°, 0.172

## C/C(=N\O)S(C)(=O)=O

1: C2-N3-O4-H12 -180°; C1-C2-S5-C6 180°, 0.000
2: C2-N3-O4-H12 180°; C1-C2-S5-C6 180°, 0.001
3: C2-N3-O4-H12 -179°; C1-C2-S5-C6 -80°, 0.120

## C/C(=N/O)c1ccco1

1: C2-N3-O4-H13 180°; C1-C2-C5-C6 -178°, 0.000
2: C2-N3-O4-H13 -180°; C1-C2-C5-C6 0°, 0.155
3: C2-N3-O4-H13 0°; C1-C2-C5-C6 0°, 0.223

## C/C(=N/O)c1cccs1

1: C2-N3-O4-H13 180°; C1-C2-C5-C6 0°, 0.000
2: C2-N3-O4-H13 -180°; C1-C2-C5-C6 -179°, 0.053